# Geometry and vibrations of C[C@@H](CS(C)(=O)=O)N1[C@@H](Cl)SC[C@H](Cl)[C@@]1(CN)C(F)(F)CC(F)F, C12H20Cl2F4N2O2S2 (calculated, gas phase, Å, at the energy minimum)

44
C12H20Cl2F4N2O2S2
C 1.216 -2.505 0.236
C 0.591 -1.275 -0.412
C 0.193 -1.566 -1.876
S 1.557 -1.242 -2.967
C 0.884 -1.560 -4.566
O 2.606 -2.188 -2.722
O 1.854 0.166 -2.884
N -0.570 -0.718 0.309
C -1.540 -1.676 0.629
Cl -1.371 -2.551 2.269
S -3.270 -1.158 0.524
C -2.988 0.549 0.048
C -2.008 1.154 1.029
Cl -2.187 2.951 0.939
C -0.543 0.679 0.780
C 0.160 1.586 -0.260
N -0.475 1.551 -1.572
C 0.260 0.781 2.112
F 1.425 0.074 1.948
F -0.423 0.140 3.093
C 0.651 2.159 2.610
C 1.257 2.102 3.996
F 0.285 2.110 4.939
F 2.004 3.223 4.189
H 1.504 -2.295 1.261
H 0.533 -3.354 0.242
H 2.096 -2.784 -0.341
H 1.355 -0.508 -0.425
H -0.103 -2.605 -2.027
H -0.601 -0.886 -2.183
H 0.041 -0.896 -4.740
H 0.590 -2.604 -4.627
H 1.685 -1.351 -5.272
H -1.413 -2.514 -0.046
H -2.626 0.634 -0.971
H -3.954 1.039 0.144
H -2.313 0.902 2.041
H 1.200 1.288 -0.355
H 0.171 2.592 0.151
H 0.238 1.551 -2.289
H -1.054 2.369 -1.698
H 1.397 2.572 1.937
H -0.208 2.826 2.638
H 1.893 1.237 4.170

Harmonic vibrations (cm^-1): 19, 31, 36, 41, 54, 67, 76, 82, 107, 138, 147, 156, 161, 173, 180, 185, 202, 218, 228, 240, 249, 255, 281, 292, 295, 309, 317, 329, 345, 362, 376, 382, 392, 413, 435, 461, 470, 487, 508, 515, 540, 558, 570, 601, 641, 697, 753, 760, 765, 780, 802, 812, 859, 871, 876, 903, 921, 932, 954, 971, 977, 1004, 1013, 1052, 1063, 1076, 1093, 1118, 1130, 1145, 1148, 1150, 1168, 1176, 1186, 1204, 1222, 1231, 1241, 1248, 1259, 1272, 1291, 1301, 1314, 1344, 1354, 1356, 1365, 1377, 1386, 1404, 1408, 1422, 1428, 1442, 1446, 1453, 1462, 1464, 1469, 1473, 1502, 1511, 1533, 1654, 3052, 3056, 3062, 3088, 3092, 3099, 3120, 3124, 3125, 3131, 3133, 3135, 3160, 3161, 3162, 3168, 3175, 3178, 3508, 3598
Zero-point energy: 211.9 kcal/mol
Entropy at 298.15 K (vibrations below 60 cm^-1 counted as 60): 720.6 J/(mol K)
Rotational constants (GHz): 0.234, 0.128, 0.119